**Electron affinities of radicals (calculated, gas phase, 298.15 K, machine-learned potential, ±2 kJ/mol)**

radical                         anion                            electron affinity (kJ/mol)
CC(C)(C)B[CH]C=O                CC(C)(C)B[CH-]C=O                300.1
[O]c1ncccc1Cl                   [O-]c1ncccc1Cl                   288.3
[S]c1cc(S)[nH]n1                [S-]c1cc(S)[nH]n1                227.2
[S]c1cc(S)n[nH]1                [S-]c1cc(S)n[nH]1                259.5
SC1=CC(S)=N[N]1                 Sc1cc(S)[n-]n1                   274.3
CC(C)C([NH])(O)CCCO             CC(C)C([NH-])(O)CCCO             177.5
CC(C)C(N)([O])CCCO              CC(C)C(N)([O-])CCCO              276.1
CC(C)C(N)(O)CCC[O]              CC(C)C(N)(O)CCC[O-]              240.2
CP(C)[C]1C(=O)NC1c1ccc(C#N)cc1  CP(C)[C-]1C(=O)NC1c1ccc(C#N)cc1  237.4
CP(C)C1C(=O)[N]C1c1ccc(C#N)cc1  CP(C)C1C(=O)[N-]C1c1ccc(C#N)cc1  329.3
[NH]C(=O)CC=CC(=O)CBr           [NH-]C(=O)CC=CC(=O)CBr           330.2
NC(=O)[CH]C=CC(=O)CBr           NC(=O)[CH-]C=CC(=O)CBr           258.8
NC(=O)CC=CC(=O)[CH]Br           NC(=O)CC=CC(=O)[CH-]Br           279.5